# Calculated bonds broken and formed (gas phase, 298.15 K, bond dissociation enthalpies in kcal/mol, ±0.5 kcal/mol)

CCC=CC(=O)CO + S (hydrogen sulfide) → CS (methanethiol) + CC=CC(=O)CO; broken C-C in CCC=CC(=O)CO 72.7, S-H in S (hydrogen sulfide) 90.9; formed C-S in CS (methanethiol) 74.4, C-H in CC=CC(=O)CO 85.0; ΔH 163.6 - 159.4 = 4.2 kcal/mol